**Conformers, computed (gas phase, atoms numbered as in the SMILES, hydrogens last, ±0.004 eV)**

COc1ccccc1[C@H](O)c1nnc[nH]1:

conformer: shape | relative energy (eV)
1: C1-O2-C3-C4 -14°; C7-C8-C9-O10 16°; C8-C9-O10-H24 -124°; C8-C9-C11-N12 121°; hydrogen bond O10-H···N12 2.04 Å | 0.000
2: C1-O2-C3-C4 5°; C7-C8-C9-O10 121°; C8-C9-O10-H24 57°; C8-C9-C11-N12 -73° | 0.054
3: C1-O2-C3-C4 1°; C7-C8-C9-O10 11°; C8-C9-O10-H24 -176°; C8-C9-C11-N12 -159° | 0.096

N[C@]1([N+](=O)[O-])CSCS1:

1: H10-N1-C2-N3 -62°; N1-C2-N3-O4 -130° | 0.000
2: H10-N1-C2-N3 -48°; N1-C2-N3-O4 -152° | 0.033
3: H10-N1-C2-N3 -65°; N1-C2-N3-O4 126° | 0.050
4: H10-N1-C2-N3 -180°; N1-C2-N3-O4 162° | 0.102
5: H10-N1-C2-N3 175°; N1-C2-N3-O4 131° | 0.110

C=CC(C=C)OC/C=C\F:

1: C1-C2-C3-C4 -120°; C2-C3-C4-C5 -121°; C2-C3-O6-C7 164°; C3-O6-C7-C8 -75°; O6-C7-C8-C9 115° | 0.000
2: C1-C2-C3-C4 19°; C2-C3-C4-C5 -124°; C2-C3-O6-C7 163°; C3-O6-C7-C8 -75°; O6-C7-C8-C9 115° | 0.016
3: C1-C2-C3-C4 122°; C2-C3-C4-C5 116°; C2-C3-O6-C7 -167°; C3-O6-C7-C8 -178°; O6-C7-C8-C9 -129° | 0.034
4: C1-C2-C3-C4 118°; C2-C3-C4-C5 -21°; C2-C3-O6-C7 70°; C3-O6-C7-C8 179°; O6-C7-C8-C9 -130° | 0.049
5: C1-C2-C3-C4 21°; C2-C3-C4-C5 -117°; C2-C3-O6-C7 168°; C3-O6-C7-C8 -174°; O6-C7-C8-C9 -129° | 0.051

FC(F)c1nn[nH]c1OC(F)(F)F:

1: F1-C2-C4-N5 127°; N7-C8-O9-C10 -75°; C8-O9-C10-F11 64° | 0.000
2: F1-C2-C4-N5 -93°; N7-C8-O9-C10 98°; C8-O9-C10-F11 -179° | 0.003
3: F1-C2-C4-N5 -67°; N7-C8-O9-C10 99°; C8-O9-C10-F11 -60° | 0.070